## Conformers of C=CCC(C)(C)[C@@H](CC)[C@@]1(C(F)F)ONC[C@@H]1N, calculated (gas phase, atoms numbered as in the SMILES, hydrogens last, from a machine-learned potential, ±0.1 kcal/mol)

conformer: shape, relative energy (kcal/mol)
- 1: C1-C2-C3-C4 -127°; C2-C3-C4-C5 -179°; C3-C4-C7-C8 63°; C4-C7-C8-C9 -133°; C4-C7-C10-C11 69°, 0.00
- 2: C1-C2-C3-C4 -120°; C2-C3-C4-C5 -180°; C3-C4-C7-C8 68°; C4-C7-C8-C9 87°; C4-C7-C10-C11 -64°, 3.23
- 3: C1-C2-C3-C4 137°; C2-C3-C4-C5 155°; C3-C4-C7-C8 -49°; C4-C7-C8-C9 -126°; C4-C7-C10-C11 72°, 3.49
- 4: C1-C2-C3-C4 117°; C2-C3-C4-C5 -174°; C3-C4-C7-C8 162°; C4-C7-C8-C9 -95°; C4-C7-C10-C11 -97°, 4.03
- 5: C1-C2-C3-C4 -131°; C2-C3-C4-C5 -68°; C3-C4-C7-C8 79°; C4-C7-C8-C9 -65°; C4-C7-C10-C11 64°, 4.35